**Geometry (calculated, isolated molecules, Å, at the energy minimum)**

28
C10H14O3Si
O 2.198 -0.837 2.209
H -0.658 -3.140 -0.754
C -0.712 1.513 -1.838
H -2.466 1.829 -0.645
C 1.276 0.918 -0.588
H -0.691 -1.384 -0.937
H 1.199 1.105 -2.723
H 2.325 0.649 -0.592
H -2.088 -2.206 -0.215
C 1.630 -2.100 2.245
H -0.897 1.317 -3.971
H 0.958 -2.214 3.093
O -0.948 -1.551 2.007
H 0.466 0.720 3.336
C 0.579 0.986 0.625
H -1.371 2.891 -3.344
C -1.392 1.819 -3.142
H -1.356 1.350 1.492
H 2.555 1.566 2.436
H -2.435 1.509 -3.123
C -0.779 1.319 0.576
C -1.413 1.580 -0.634
H 2.432 -2.829 2.266
C 0.641 1.173 -1.798
C -1.007 -2.215 -0.303
C -0.393 -2.014 1.044
Si 1.438 0.629 2.232
O 0.910 -2.384 1.045
SMILES: CC(=O)OCO[SiH2]c1ccc(C)cc1

25
C9H11FO3Si
C 0.888 1.305 1.072
O -0.700 -1.744 -1.377
O 1.675 -2.028 0.775
H -1.984 0.224 0.437
H 0.534 -3.351 -0.303
H -0.096 2.927 2.117
H 1.352 0.916 1.971
C 0.565 -2.850 0.663
H 0.587 -3.559 1.483
Si 2.182 -0.844 -0.256
C -2.355 -0.720 0.036
O -0.647 -2.118 0.843
H 3.531 -0.534 0.242
C -1.171 -1.575 -0.281
C 0.479 1.195 -1.291
C -0.330 2.325 -1.215
C -0.511 2.918 0.021
C 0.078 2.430 1.174
H -0.819 2.737 -2.085
H 2.226 -1.317 -1.651
H -2.917 -0.527 -0.871
H -2.979 -1.187 0.792
H 0.603 0.706 -2.248
C 1.103 0.666 -0.156
F -1.295 4.004 0.108
SMILES: CC(=O)OCO[SiH2]c1ccc(F)cc1

25
C9H12O3Si
H -1.356 3.234 -0.706
H -1.534 -0.242 -3.204
H -1.939 -0.104 0.521
H -2.480 -1.792 0.559
O 0.106 -0.758 2.242
C -1.574 1.553 -2.027
H 2.657 -1.379 -0.620
O 2.233 -0.095 1.585
Si 2.341 -0.052 -0.060
C 0.123 -0.147 -1.843
C 0.225 1.806 -0.446
C 0.778 0.581 -0.843
C -1.930 -1.030 1.100
H 1.731 -0.760 3.411
C -0.505 -1.451 1.251
C -0.941 2.288 -1.028
C 1.510 -0.977 2.372
H -2.381 -0.832 2.068
O 0.062 -2.267 0.571
H 3.444 0.894 -0.291
H 1.730 -2.012 2.119
C -1.041 0.335 -2.434
H -2.479 1.928 -2.483
H 0.514 -1.109 -2.146
H 0.706 2.386 0.333
SMILES: CC(=O)OCO[SiH2]c1ccccc1

15
C3H8O3Si
H 0.362 1.064 3.596
C 0.728 -0.178 -2.490
H -1.624 -0.633 0.633
O -0.011 -1.203 -0.508
O -0.469 0.980 -0.753
O 0.119 -0.525 1.712
C 0.015 -0.037 -1.183
H 0.560 0.707 -3.092
H -1.369 1.544 1.989
H 1.794 -0.291 -2.295
C -0.668 -1.143 0.760
H 0.968 1.908 1.439
H 0.390 -1.071 -3.010
H -0.806 -2.183 1.036
Si 0.011 1.062 2.166
SMILES: CC(=O)OCO[SiH3]

21
C5H10O5Si
O 0.841 -0.127 2.043
Si -1.549 -1.264 0.991
H 2.391 -2.752 1.284
H -2.358 -2.351 0.440
H 1.084 0.817 -3.404
O 0.992 0.420 -1.173
C 0.209 1.102 -1.781
H 2.525 -1.578 -0.024
C -0.955 1.850 -1.192
O 0.019 -1.826 0.845
H -0.671 2.903 -1.139
O -1.839 0.020 0.045
C 2.371 -1.690 1.048
H -1.800 1.779 -1.875
H 3.145 -1.160 1.591
C 1.033 -1.117 1.381
H -0.464 1.355 0.842
C -1.328 1.341 0.180
H -2.108 1.973 0.603
H -1.844 -1.000 2.404
O 0.305 1.305 -3.110
SMILES: CC(=O)O[SiH2]OCCC(=O)O

27
C6H16O3Si2
O -1.762 0.090 -0.653
C -1.404 -0.712 0.493
H -0.534 -2.188 -2.216
H -2.238 -1.388 0.698
H -2.779 1.972 -1.902
Si -2.086 1.671 -0.649
H 1.797 3.306 -0.905
Si 0.166 -1.682 0.094
C 0.144 2.692 0.275
C -0.187 -2.782 -1.370
C 0.615 -2.696 1.597
H -1.267 -0.080 1.374
H 0.934 4.620 -0.124
H 1.992 3.569 0.850
C 1.301 3.605 0.016
H 1.783 0.143 0.532
H -2.833 2.083 0.548
C 1.536 -0.485 -0.324
O -0.707 2.626 -0.764
O -0.032 2.066 1.291
H -0.958 -3.517 -1.137
H 1.240 0.163 -1.151
H 2.436 -1.021 -0.627
H -0.188 -3.383 1.867
H 0.814 -2.056 2.458
H 1.510 -3.291 1.411
H 0.708 -3.323 -1.682
SMILES: CC(=O)O[SiH2]OC[Si](C)(C)C